Computed electron affinities of radicals (gas phase, 298.15 K, ±3 kJ/mol)

radical	anion	electron affinity (kJ/mol)
OCN(C(F)(F)F)C1(NO)CCC2NC[N]CC2C1	OCN(C(F)(F)F)C1(NO)CCC2NC[N-]CC2C1	126.0
OCN(C(F)(F)F)C1(NO)CCC2[N]CNCC2C1	OCN(C(F)(F)F)C1(NO)CCC2[N-]CNCC2C1	150.3
[O]NC1(N(CO)C(F)(F)F)CCC2NCNCC2C1	[O-]NC1(N(CO)C(F)(F)F)CCC2NCNCC2C1	198.9
[O]CCn1ncc(F)n1	[O-]CCn1ncc(F)n1	232.2
[O]CCn1nnnc1Cl	[O-]CCn1nnnc1Cl	266.2
[O]CN(C(F)(F)F)C1(NO)CCC2NCNCC2C1	[O-]CN(C(F)(F)F)C1(NO)CCC2NCNCC2C1	315.3